**Conformers (computed, isolated molecules, atoms numbered as in the SMILES, hydrogens last, ±0.4 kJ/mol)**

**C[C@H](c1c[nH]cn1)c1cc2c(CCO)nncc2c(C(C)(C)C)n1**

{"conformer": "1", "shape": "C1-C2-C3-C4 -15°; C1-C2-C8-C9 -131°; C10-C11-C12-C13 -172°; C11-C12-C13-O14 -65°; C12-C13-O14-H37 67°; hydrogen bond O14-H···N15 2.11 Å", "energy_above_the_lowest_kj_per_mol": 0.0}
{"conformer": "2", "shape": "C1-C2-C3-C4 -15°; C1-C2-C8-C9 -159°; C10-C11-C12-C13 175°; C11-C12-C13-O14 64°; C12-C13-O14-H37 -67°; hydrogen bond O14-H···N15 2.11 Å", "energy_above_the_lowest_kj_per_mol": 1.6}
{"conformer": "3", "shape": "C1-C2-C3-C4 -119°; C1-C2-C8-C9 22°; C10-C11-C12-C13 -174°; C11-C12-C13-O14 -65°; C12-C13-O14-H37 67°; hydrogen bond O14-H···N15 2.11 Å", "energy_above_the_lowest_kj_per_mol": 3.9}
{"conformer": "4", "shape": "C1-C2-C3-C4 119°; C1-C2-C8-C9 -155°; C10-C11-C12-C13 -174°; C11-C12-C13-O14 -65°; C12-C13-O14-H37 67°; hydrogen bond O14-H···N15 2.10 Å", "energy_above_the_lowest_kj_per_mol": 8.0}

**O=C(Nc1ccccc1)[C@H]1C[C@]2(/C=N/O)SCCC[C@H]2CCN1**

{"conformer": "1", "shape": "O1-C2-N3-C4 -1°; C2-N3-C4-C5 5°; O1-C2-C10-C11 61°; C11-C12-C13-N14 134°; C13-N14-O15-H34 -179°; C11 on C12 equatorial; C13 on C12 axial; C21 on C20 equatorial; hydrogen bond N3-H···N23 2.06 Å", "energy_above_the_lowest_kj_per_mol": 0.0}
{"conformer": "2", "shape": "O1-C2-N3-C4 -3°; C2-N3-C4-C5 2°; O1-C2-C10-C11 60°; C11-C12-C13-N14 133°; C13-N14-O15-H34 -180°; C11 on C12 equatorial; C13 on C12 axial; C21 on C20 equatorial; hydrogen bond N3-H···N23 2.06 Å", "energy_above_the_lowest_kj_per_mol": 0.1}
{"conformer": "3", "shape": "O1-C2-N3-C4 0°; C2-N3-C4-C5 -6°; O1-C2-C10-C11 44°; C11-C12-C13-N14 17°; C13-N14-O15-H34 176°; C11 on C12 equatorial; C13 on C12 axial; C21 on C20 equatorial; hydrogen bond N3-H···N23 2.04 Å", "energy_above_the_lowest_kj_per_mol": 10.4}
{"conformer": "4", "shape": "O1-C2-N3-C4 -5°; C2-N3-C4-C5 -175°; O1-C2-C10-C11 60°; C11-C12-C13-N14 -94°; C13-N14-O15-H34 -174°; C11 on C12 equatorial; C13 on C12 axial; C21 on C20 equatorial; hydrogen bond N3-H···N23 2.10 Å", "energy_above_the_lowest_kj_per_mol": 11.6}
{"conformer": "5", "shape": "O1-C2-N3-C4 -4°; C2-N3-C4-C5 -170°; O1-C2-C10-C11 62°; C11-C12-C13-N14 -94°; C13-N14-O15-H34 -175°; C11 on C12 equatorial; C13 on C12 axial; C21 on C20 equatorial; hydrogen bond N3-H···N23 2.11 Å", "energy_above_the_lowest_kj_per_mol": 11.6}

**O=C(Nc1ccccc1)[C@H]1C[C@]2(/C=N\O)SCCC[C@H]2CCN1**

{"conformer": "1", "shape": "O1-C2-N3-C4 -1°; C2-N3-C4-C5 1°; O1-C2-C10-C11 30°; C11-C12-C13-N14 -7°; C13-N14-O15-H34 -177°; C11 on C12 equatorial; C13 on C12 axial; C21 on C20 equatorial; hydrogen bond N3-H···N23 2.06 Å", "energy_above_the_lowest_kj_per_mol": 0.0}
{"conformer": "2", "shape": "O1-C2-N3-C4 0°; C2-N3-C4-C5 5°; O1-C2-C10-C11 38°; C11-C12-C13-N14 -70°; C13-N14-O15-H34 -16°; C11 on C12 equatorial; C13 on C12 axial; C21 on C20 equatorial; hydrogen bond N3-H···N23 2.06 Å", "energy_above_the_lowest_kj_per_mol": 3.7}
{"conformer": "3", "shape": "O1-C2-N3-C4 2°; C2-N3-C4-C5 175°; O1-C2-C10-C11 33°; C11-C12-C13-N14 169°; C13-N14-O15-H34 179°; C11 on C12 equatorial; C13 on C12 axial; C21 on C20 equatorial; hydrogen bond N3-H···N23 2.06 Å", "energy_above_the_lowest_kj_per_mol": 14.0}
{"conformer": "4", "shape": "O1-C2-N3-C4 4°; C2-N3-C4-C5 175°; O1-C2-C10-C11 -109°; C11-C12-C13-N14 -53°; C13-N14-O15-H34 -177°; hydrogen bond N23-H···O1 2.11 Å", "energy_above_the_lowest_kj_per_mol": 18.2}
{"conformer": "5", "shape": "O1-C2-N3-C4 -3°; C2-N3-C4-C5 6°; O1-C2-C10-C11 -136°; C11-C12-C13-N14 180°; C13-N14-O15-H34 179°; C11 on C12 equatorial; C13 on C12 axial; C21 on C20 equatorial; hydrogen bond N23-H···O1 2.09 Å", "energy_above_the_lowest_kj_per_mol": 19.9}